# Bond dissociation enthalpy by substituent (computed, isolated molecules, 298.15 K, ±0.6 kcal/mol)

| substituent | molecule | product | bond dissociation enthalpy (kcal/mol) |
| --- | --- | --- | --- |
| H | O=CC(=O)CC(=O)O | [CH]=O + O=[C]CC(=O)O | 73.5 |
| carboxy | O=C(O)CC(=O)C(=O)C(=O)O | O=[C]CC(=O)O + O=[C]C(=O)O | 73.8 |
| fluoromethyl | O=C(O)CC(=O)C(=O)CF | O=[C]CC(=O)O + O=[C]CF | 74.5 |
| 4-methoxyphenyl | COc1ccc(C(=O)C(=O)CC(=O)O)cc1 | COc1ccc([C]=O)cc1 + O=[C]CC(=O)O | 74.8 |
| 4-nitrophenyl | O=C(O)CC(=O)C(=O)c1ccc([N+](=O)[O-])cc1 | O=[C]CC(=O)O + O=[C]c1ccc([N+](=O)[O-])cc1 | 75.4 |
| cyanomethyl | N#CCC(=O)C(=O)CC(=O)O | N#CC[C]=O + O=[C]CC(=O)O | 76.6 |
| amino | NC(=O)C(=O)CC(=O)O | N[C]=O + O=[C]CC(=O)O | 80.8 |